Distorted molecules, calculated positions (Å), displacements from the relaxed shape (Å), forces (eV/Å, ±0.009) and work on the way back, half of force times distance (eV). Atoms in the order of the SMILES, hydrogens last

# NC(=O)CCCCOP(=O)(O)O

atom	x (Å)	y (Å)	z (Å)	dx (Å)	dy (Å)	dz (Å)	Fx (eV/Å)	Fy (eV/Å)	Fz (eV/Å)	work (eV)
N1	-0.37	-0.91	-2.30	0.00	0.00	0.00	0.40	0.05	0.20	0.00
C2	0.65	-0.47	-1.54	0.00	0.00	0.00	-0.52	-0.45	-0.31	0.00
O3	1.07	0.69	-1.60	0.00	0.00	0.00	0.05	0.52	0.18	0.00
C4	1.33	-1.50	-0.67	0.00	0.00	0.00	0.04	0.00	0.03	0.00
C5	1.83	-0.93	0.66	0.00	0.00	0.00	-0.01	0.00	-0.04	0.00
C6	0.78	-0.71	1.74	0.00	0.00	0.00	0.12	0.03	0.11	0.00
C7	-0.13	0.49	1.57	0.00	0.00	0.00	0.61	-0.68	0.77	0.00
O8	-1.07	0.23	0.51	0.00	0.00	0.00	1.87	-1.03	2.17	0.00
P9	-1.64	1.51	-0.04	0.17	0.11	0.21	-10.16	-7.00	-10.74	2.38
O10	-2.63	0.87	-1.33	0.00	0.00	0.00	3.82	2.48	4.91	0.00
O11	-2.59	2.22	0.85	0.00	0.00	0.00	-1.01	2.58	3.71	0.00
O12	-0.69	2.43	-0.62	0.00	0.00	0.00	4.24	3.88	-0.47	0.00
H13	-0.83	-1.76	-2.03	0.00	0.00	0.00	-0.02	0.00	0.00	0.00
H14	-0.98	-0.21	-2.70	0.00	0.00	0.00	-0.21	0.15	0.13	0.00
H15	2.18	-1.88	-1.24	0.00	0.00	0.00	0.00	0.01	0.01	0.00
H16	0.66	-2.35	-0.49	0.00	0.00	0.00	0.01	0.01	-0.01	0.00
H17	2.35	0.01	0.45	0.00	0.00	0.00	0.01	0.01	0.00	0.00
H18	2.57	-1.63	1.05	0.00	0.00	0.00	-0.01	0.00	0.02	0.00
H19	1.29	-0.57	2.69	0.00	0.00	0.00	0.00	-0.02	0.00	0.00
H20	0.16	-1.60	1.86	0.00	0.00	0.00	-0.02	0.04	-0.01	0.00
H21	-0.69	0.68	2.48	0.00	0.00	0.00	0.04	-0.02	0.03	0.00
H22	0.45	1.38	1.32	0.00	0.00	0.00	0.16	0.02	0.04	0.00
H23	-3.54	2.14	0.71	0.00	0.00	0.00	0.34	-0.34	-0.47	0.00
H24	0.03	1.98	-1.13	0.00	0.00	0.00	0.27	-0.23	-0.26	0.00

Sum of the work: 2.38 eV. Energy above the relaxed shape: 2.85 eV

# Cc1ccc(/C=C\OCC(F)(F)F)cc1

atom	x (Å)	y (Å)	z (Å)	dx (Å)	dy (Å)	dz (Å)	Fx (eV/Å)	Fy (eV/Å)	Fz (eV/Å)	work (eV)
C1	1.30	-3.42	2.74	0.00	-0.02	0.01	1.37	1.42	-0.36	0.02
C2	0.90	-2.54	1.58	0.00	-0.01	0.01	0.59	-0.51	0.80	-0.01
C3	0.90	-1.17	1.69	0.02	-0.03	-0.02	0.00	3.06	2.47	0.07
C4	0.51	-0.29	0.68	-0.01	0.02	0.03	0.16	-3.71	-1.62	0.06
C5	0.17	-0.84	-0.61	0.00	0.02	-0.02	0.63	-0.90	3.40	0.04
C6	-0.19	-0.09	-1.73	0.04	-0.02	0.02	-1.28	3.48	-3.05	0.09
C7	-0.34	1.30	-1.92	0.01	0.04	-0.03	0.72	-4.39	1.64	0.11
O8	-0.09	2.14	-0.90	-0.03	-0.01	0.00	0.15	1.61	-0.06	0.01
C9	-0.37	3.50	-1.19	0.03	0.02	-0.02	-0.38	0.05	1.74	0.02
C10	-1.80	3.82	-0.78	0.03	0.03	0.01	-1.35	-0.94	-1.57	0.04
F11	-2.09	5.09	-1.03	0.00	0.02	0.00	0.15	0.14	-0.06	0.00
F12	-2.72	3.06	-1.50	-0.02	0.01	-0.01	1.20	0.83	0.56	0.01
F13	-2.06	3.57	0.48	0.00	0.02	-0.02	0.12	-0.10	0.99	0.01
C14	0.17	-2.26	-0.68	-0.02	-0.01	0.04	-0.19	0.75	-1.79	0.04
C15	0.57	-3.05	0.37	0.01	0.02	0.03	-0.40	-1.88	-0.86	0.03
H16	0.70	-3.21	3.59	0.02	-0.01	-0.01	-0.39	0.22	0.76	0.01
H17	2.38	-3.22	3.00	0.04	0.00	-0.01	-1.03	-0.35	-0.15	0.02
H18	1.17	-4.44	2.49	-0.03	0.01	0.01	0.04	-1.14	-0.28	0.01
H19	1.16	-0.68	2.72	0.02	0.01	0.06	-0.38	-1.03	-1.92	0.07
H20	0.53	0.73	0.81	0.02	-0.03	0.02	0.02	2.35	0.44	0.03
H21	-0.48	-0.65	-2.63	-0.01	-0.02	0.02	0.22	0.14	0.29	0.00
H22	-0.65	1.69	-2.83	0.02	0.00	0.00	-0.42	0.56	-1.19	0.00
H23	0.26	4.13	-0.55	0.01	0.01	0.01	-0.09	-0.39	-0.48	0.00
H24	-0.29	3.78	-2.22	-0.02	0.05	0.00	0.36	-0.12	-0.64	0.01
H25	-0.10	-2.72	-1.65	-0.02	-0.03	0.02	0.23	0.28	0.77	0.00
H26	0.59	-4.14	0.20	0.03	0.00	-0.01	-0.06	0.57	0.17	0.00

Sum of the work: 0.70 eV. Energy above the relaxed shape: 0.76 eV

# CC(C)(C)CC(=O)O/N=C\F

atom	x (Å)	y (Å)	z (Å)	dx (Å)	dy (Å)	dz (Å)	Fx (eV/Å)	Fy (eV/Å)	Fz (eV/Å)	work (eV)
C1	1.87	-0.71	-1.69	0.12	0.13	-0.05	-2.76	-9.24	1.66	0.81
C2	0.95	-0.72	-0.50	0.09	-0.02	-0.10	-1.20	0.45	1.42	0.13
C3	1.28	0.44	0.37	-0.11	0.01	-0.10	1.60	-15.82	13.17	0.83
C4	0.92	-2.11	0.19	0.03	-0.10	-0.19	4.78	8.97	9.08	1.24
C5	-0.51	-0.25	-0.81	0.06	0.13	0.08	1.83	-4.70	-5.89	0.49
C6	-1.46	-0.02	0.17	0.05	0.08	-0.07	-1.58	-6.70	3.98	0.45
O7	-1.98	-0.88	0.84	0.03	0.01	-0.14	0.08	-0.73	0.26	0.02
O8	-1.75	1.16	0.26	-0.03	-0.11	-0.05	-1.61	10.74	0.78	0.59
N9	-2.49	1.61	1.38	0.05	0.00	-0.01	-2.45	-0.58	2.28	0.07
C10	-2.84	2.87	1.49	-0.13	0.01	0.05	5.17	-5.45	-5.19	0.49
F11	-2.27	3.59	0.56	-0.08	-0.14	-0.03	-0.57	2.42	-0.31	0.14
H12	1.81	0.06	-2.26	0.04	-0.04	-0.05	0.52	4.73	-3.52	0.00
H13	2.73	-1.33	-1.48	-0.04	-0.24	-0.12	1.29	1.31	0.36	0.20
H14	1.41	-1.69	-2.26	0.03	-0.07	0.04	0.50	2.48	0.18	0.08
H15	0.70	0.44	1.43	-0.11	-0.09	0.04	0.81	0.37	-2.78	0.12
H16	2.33	0.19	0.80	-0.09	-0.04	0.05	-1.16	0.67	-0.63	-0.02
H17	1.37	1.18	-0.04	0.01	-0.21	0.01	1.00	14.95	-8.02	1.60
H18	0.23	-1.82	1.15	-0.02	0.14	-0.11	1.47	-1.12	-2.00	-0.02
H19	0.47	-2.80	-0.22	-0.06	0.04	0.03	-4.03	-7.01	-4.65	0.09
H20	1.97	-2.39	0.77	0.07	-0.15	0.08	-2.45	0.53	-2.02	0.21
H21	-0.97	-1.20	-1.37	-0.01	0.04	0.07	0.68	2.16	0.34	-0.05
H22	-0.42	0.61	-1.44	0.12	0.13	0.12	-0.10	0.37	-0.83	0.03
H23	-3.48	3.26	2.17	-0.16	-0.03	-0.04	-1.81	1.20	2.32	-0.08

Sum of the work: 7.40 eV. Energy above the relaxed shape: 6.87 eV

# C[Si](C)(C)[C@H]1C=C[C@@H](CCl)C=C1

atom	x (Å)	y (Å)	z (Å)	dx (Å)	dy (Å)	dz (Å)	Fx (eV/Å)	Fy (eV/Å)	Fz (eV/Å)	work (eV)
C1	-0.98	-1.47	0.62	0.05	0.11	-0.04	-5.07	-3.70	1.85	0.37
Si2	0.29	-0.66	1.38	-0.08	-0.02	-0.08	3.95	2.96	3.58	0.33
C3	-0.20	0.16	3.10	-0.01	0.07	0.01	-2.06	-6.52	-2.05	0.23
C4	1.70	-1.82	1.71	-0.13	-0.04	-0.03	3.60	1.91	2.15	0.30
C5	1.00	0.73	0.31	0.07	-0.05	-0.01	-2.83	2.10	-0.12	0.15
C6	1.45	0.28	-0.99	0.01	0.03	-0.01	5.18	-2.88	3.45	0.03
C7	0.84	0.30	-2.09	0.01	-0.13	0.06	-1.99	1.92	-7.59	0.36
C8	-0.43	1.20	-2.38	0.01	-0.01	-0.07	1.37	-0.68	2.49	0.08
C9	-1.59	0.30	-2.71	0.03	-0.02	-0.02	0.17	2.53	-2.59	0.00
Cl10	-1.36	-0.46	-4.36	0.01	-0.02	-0.07	-0.31	0.32	0.92	0.04
C11	-0.73	1.96	-1.08	0.06	0.00	-0.03	-1.41	-0.89	-5.03	-0.03
C12	-0.17	1.75	0.01	0.01	-0.01	-0.11	3.06	-0.87	7.95	0.42
H13	-0.80	-1.98	-0.25	-0.08	0.03	0.04	0.82	-1.09	-2.39	0.10
H14	-1.86	-0.86	0.45	0.02	0.07	-0.03	-0.27	0.02	0.15	0.00
H15	-1.32	-2.42	1.37	0.04	-0.03	0.06	0.65	2.61	-1.69	0.08
H16	0.57	0.61	3.49	-0.03	-0.10	-0.04	3.88	2.74	2.00	0.24
H17	-0.47	-0.72	3.80	-0.04	-0.02	0.00	0.38	1.33	-1.08	0.02
H18	-1.05	0.71	2.98	0.02	0.00	0.02	-2.17	1.87	-0.09	0.02
H19	2.12	-2.24	0.80	-0.01	0.02	-0.01	0.01	-0.40	0.00	0.00
H20	1.64	-2.52	2.54	0.06	0.04	0.08	-0.55	-0.37	-0.51	0.04
H21	2.71	-1.16	2.23	0.02	0.07	0.10	-2.86	-1.36	-1.76	0.16
H22	1.76	1.29	0.86	0.01	0.03	-0.01	0.19	-0.21	0.06	0.00
H23	2.45	-0.32	-0.88	0.09	0.01	0.07	-1.75	1.03	-0.63	0.10
H24	1.30	-0.04	-3.11	0.05	-0.04	-0.06	-0.68	0.17	2.32	0.09
H25	-0.37	1.98	-3.12	-0.05	0.05	0.00	0.77	-0.15	-0.76	0.02
H26	-1.63	-0.41	-2.00	0.12	0.08	-0.02	-0.47	-2.72	1.99	0.16
H27	-2.47	0.93	-2.71	0.07	0.03	0.06	-0.50	-0.36	-0.38	0.03
H28	-1.47	2.68	-1.15	0.13	0.00	-0.04	-1.52	1.41	-0.19	0.10
H29	-0.48	2.30	1.00	0.01	-0.05	0.02	0.43	-0.69	-2.05	0.00

Sum of the work: 3.44 eV. Energy above the relaxed shape: 3.56 eV